**Computed acidities (gas phase, 298.15 K, ±0.5 kcal/mol)**

CS(=O)C=NCS(C)=O

ion formed: atom, deprotonation enthalpy (kcal/mol)
- CS(=O)C=N[CH-]S(C)=O: C, 345.7
- [CH2-]S(=O)C=NCS(C)=O: C, 359.5
- [CH2-]S(=O)CN=CS(C)=O: C, 361.9

CS(=O)CN=CO

- CS(=O)CN=C[O-]: O, 336.9
- [CH2-]S(=O)CN=CO: C, 361.3
- CS(=O)[CH-]N=CO: C, 362.2

CSC=NCCC#N

- CSC=NC[CH-]C#N: C, 369.3